Calculated conformers (isolated molecules, atoms numbered as in the SMILES, hydrogens last, from a machine-learned potential, ±0.1 kcal/mol):

C=C[C@@H](C#CC)C[C@@H](O)C=C

conformer: shape | relative energy (kcal/mol)
1: C1-C2-C3-C4 122°; C2-C3-C7-C8 177°; C3-C7-C8-O9 75°; C7-C8-O9-H22 -49°; C7-C8-C10-C11 -120° | 0.00
2: C1-C2-C3-C4 123°; C2-C3-C7-C8 177°; C3-C7-C8-O9 175°; C7-C8-O9-H22 175°; C7-C8-C10-C11 118° | 0.05
3: C1-C2-C3-C4 -126°; C2-C3-C7-C8 177°; C3-C7-C8-O9 77°; C7-C8-O9-H22 -50°; C7-C8-C10-C11 -119° | 0.67
4: C1-C2-C3-C4 -3°; C2-C3-C7-C8 173°; C3-C7-C8-O9 175°; C7-C8-O9-H22 -55°; C7-C8-C10-C11 107° | 0.70
5: C1-C2-C3-C4 -9°; C2-C3-C7-C8 59°; C3-C7-C8-O9 54°; C7-C8-O9-H22 65°; C7-C8-C10-C11 -129° | 0.96

C=C[C@@H](O)C[C@@H](C=C)C(C)(C)C

1: C1-C2-C3-O4 119°; C2-C3-O4-H17 -54°; C2-C3-C5-C6 66°; C3-C5-C6-C7 69°; C5-C6-C7-C8 22° | 0.00
2: C1-C2-C3-O4 125°; C2-C3-O4-H17 174°; C2-C3-C5-C6 66°; C3-C5-C6-C7 66°; C5-C6-C7-C8 -120° | 0.34
3: C1-C2-C3-O4 1°; C2-C3-O4-H17 63°; C2-C3-C5-C6 62°; C3-C5-C6-C7 57°; C5-C6-C7-C8 -122° | 0.49
4: C1-C2-C3-O4 -8°; C2-C3-O4-H17 -68°; C2-C3-C5-C6 153°; C3-C5-C6-C7 48°; C5-C6-C7-C8 -123° | 1.16
5: C1-C2-C3-O4 129°; C2-C3-O4-H17 174°; C2-C3-C5-C6 69°; C3-C5-C6-C7 70°; C5-C6-C7-C8 23° | 1.55